# Reaction enthalpies from bond strengths (calculated, gas phase, 298.15 K, bond dissociation enthalpies in kcal/mol, ±0.5 kcal/mol)

O=C(Br)CC1CO1 + [H][H] → O=CCC1CO1 + Br
Broken: C-Br in O=C(Br)CC1CO1 69.3, H-H in [H][H] 104.1
Formed: C-H in O=CCC1CO1 89.4, Br-H in Br 87.2
ΔH = 173.4 - 176.6 = -3.2 kcal/mol

O=Cc1nccnn1 + CCl → C + O=Cc1ncc(Cl)nn1
Broken: H-C in O=Cc1nccnn1 109.7, C-Cl in CCl 83.6
Formed: H-C in C 104.7, C-Cl in O=Cc1ncc(Cl)nn1 92.6
ΔH = 193.3 - 197.3 = -4.0 kcal/mol

C#CC1CCNCC1 + N → C#CC1CCN(N)CC1 + [H][H]
Broken: N-H in C#CC1CCNCC1 95.1, N-H in N 107.2
Formed: N-N in C#CC1CCN(N)CC1 64.4, H-H in [H][H] 104.1
ΔH = 202.3 - 168.5 = 33.8 kcal/mol

Nc1cscc1Cl + CCl → C + Nc1csc(Cl)c1Cl
Broken: H-C in Nc1cscc1Cl 119.4, C-Cl in CCl 83.6
Formed: H-C in C 104.7, C-Cl in Nc1csc(Cl)c1Cl 99.0
ΔH = 203.0 - 203.7 = -0.7 kcal/mol

CS(=O)C1=NNCC1 + ClCl → Cl + CS(=O)C1=NNCC1Cl
Broken: H-C in CS(=O)C1=NNCC1 81.6, Cl-Cl in ClCl 57.8
Formed: H-Cl in Cl 103.0, C-Cl in CS(=O)C1=NNCC1Cl 64.7
ΔH = 139.4 - 167.7 = -28.3 kcal/mol

C#Cc1ccncc1 + Br → C#CBr + c1ccncc1
Broken: C-C in C#Cc1ccncc1 138.4, Br-H in Br 87.2
Formed: C-Br in C#CBr 95.3, C-H in c1ccncc1 111.9
ΔH = 225.6 - 207.2 = 18.4 kcal/mol